Conformers of CC(C)(C)c1cc([N+](=O)[O-])c(NC(=O)c2ccns2)cc1[N+](=O)[O-] (computed, gas phase, atoms numbered as in the SMILES, hydrogens last, from a machine-learned potential, ±0.004 eV):

| conformer | shape | ΔE (eV) |
| --- | --- | --- |
| 1 | C1-C2-C5-C6 -100°; C6-C7-N8-O9 178°; C7-C11-N12-C13 180°; C11-N12-C13-O14 1°; N12-C13-C15-C16 -1°; hydrogen bond N12-H···O9 1.81 Å | 0.000 |
| 2 | C1-C2-C5-C6 98°; C6-C7-N8-O9 -8°; C7-C11-N12-C13 -174°; C11-N12-C13-O14 -1°; N12-C13-C15-C16 180°; hydrogen bond N12-H···O10 1.81 Å | 0.038 |